Calculated bond lengths and angles (isolated molecules, atoms numbered as in the SMILES, hydrogens last):

C[C@H](c1ncnc2ccccc12)[C@H]1C[C@@H](Cc2cnccn2)CN1:

bond: length (Å)
C1-C2: 1.526
C2-C3: 1.513
C3:N4: 1.318
N4:C5: 1.357
C5:N6: 1.307
N6:C7: 1.363
C7:C8: 1.414
C8:C9: 1.371
C9:C10: 1.413
C10:C11: 1.372
C11:C12: 1.418
C2-C13: 1.534
C13-C14: 1.540
C14-C15: 1.545
C15-C16: 1.537
C16-C17: 1.502
C17:C18: 1.397
C18:N19: 1.332
N19:C20: 1.333
C20:C21: 1.389
C21:N22: 1.334
C15-C23: 1.550
C23-N24: 1.463
C12:C3: 1.430
N24-C13: 1.464
C12:C7: 1.415
N22:C17: 1.339
C1-H25: 1.089
C1-H26: 1.090
C1-H27: 1.087
C2-H28: 1.091
C5-H29: 1.082
C8-H30: 1.080
C9-H31: 1.081
C10-H32: 1.081
C11-H33: 1.080
C13-H34: 1.095
C14-H35: 1.089
C14-H36: 1.092
C15-H37: 1.091
C16-H38: 1.092
C16-H39: 1.092
C18-H40: 1.083
C20-H41: 1.081
C21-H42: 1.083
C23-H43: 1.092
C23-H44: 1.087
N24-H45: 1.016

angle: value (degrees)
C1-C2-C3: 111.1
C1-C2-C13: 110.1
C3-C2-C13: 113.2
C2-C3-N4: 117.3
C2-C3-C12: 122.1
N4-C3-C12: 120.6
C3-N4-C5: 117.7
N4-C5-N6: 127.6
C5-N6-C7: 115.8
N6-C7-C8: 118.3
N6-C7-C12: 121.8
C8-C7-C12: 119.8
C7-C8-C9: 119.9
C8-C9-C10: 120.5

C[C@H](c1ncnc2ccccc12)[C@@H]1C[C@H](Cc2cnccn2)CN1:

bond: length (Å)
C1-C2: 1.529
C2-C3: 1.511
C3:N4: 1.319
N4:C5: 1.357
C5:N6: 1.306
N6:C7: 1.361
C7:C8: 1.414
C8:C9: 1.371
C9:C10: 1.412
C10:C11: 1.372
C11:C12: 1.417
C2-C13: 1.535
C13-C14: 1.554
C14-C15: 1.541
C15-C16: 1.537
C16-C17: 1.497
C17:C18: 1.398
C18:N19: 1.330
N19:C20: 1.336
C20:C21: 1.388
C21:N22: 1.335
C15-C23: 1.539
C23-N24: 1.458
C12:C3: 1.427
N24-C13: 1.465
C12:C7: 1.415
N22:C17: 1.337
C1-H25: 1.090
C1-H26: 1.086
C1-H27: 1.090
C2-H28: 1.089
C5-H29: 1.083
C8-H30: 1.081
C9-H31: 1.081
C10-H32: 1.081
C11-H33: 1.079
C13-H34: 1.095
C14-H35: 1.090
C14-H36: 1.090
C15-H37: 1.092
C16-H38: 1.091
C16-H39: 1.092
C18-H40: 1.083
C20-H41: 1.082
C21-H42: 1.083
C23-H43: 1.093
C23-H44: 1.090
N24-H45: 1.015

angle: value (degrees)
C1-C2-C3: 110.3
C1-C2-C13: 111.5
C3-C2-C13: 112.7
C2-C3-N4: 116.5
C2-C3-C12: 123.0
N4-C3-C12: 120.5
C3-N4-C5: 117.8
N4-C5-N6: 127.6
C5-N6-C7: 115.7
N6-C7-C8: 118.2
N6-C7-C12: 122.0
C8-C7-C12: 119.9
C7-C8-C9: 120.1
C8-C9-C10: 120.4

C[C@H](c1ncnc2ccccc12)[C@@H]1C[C@@H](Cc2cnccn2)CN1:

bond: length (Å)
C1-C2: 1.527
C2-C3: 1.508
C3:N4: 1.320
N4:C5: 1.356
C5:N6: 1.307
N6:C7: 1.363
C7:C8: 1.414
C8:C9: 1.370
C9:C10: 1.413
C10:C11: 1.371
C11:C12: 1.418
C2-C13: 1.546
C13-C14: 1.542
C14-C15: 1.526
C15-C16: 1.523
C16-C17: 1.500
C17:C18: 1.396
C18:N19: 1.332
N19:C20: 1.333
C20:C21: 1.390
C21:N22: 1.332
C15-C23: 1.525
C23-N24: 1.467
C12:C3: 1.428
N24-C13: 1.477
C12:C7: 1.415
N22:C17: 1.338
C1-H25: 1.089
C1-H26: 1.089
C1-H27: 1.086
C2-H28: 1.090
C5-H29: 1.082
C8-H30: 1.080
C9-H31: 1.081
C10-H32: 1.081
C11-H33: 1.080
C13-H34: 1.093
C14-H35: 1.093
C14-H36: 1.089
C15-H37: 1.094
C16-H38: 1.093
C16-H39: 1.091
C18-H40: 1.083
C20-H41: 1.082
C21-H42: 1.082
C23-H43: 1.095
C23-H44: 1.089
N24-H45: 1.013

angle: value (degrees)
C1-C2-C3: 111.5
C1-C2-C13: 111.0
C3-C2-C13: 111.4
C2-C3-N4: 116.3
C2-C3-C12: 123.1
N4-C3-C12: 120.6
C3-N4-C5: 117.8
N4-C5-N6: 127.6
C5-N6-C7: 115.8
N6-C7-C8: 118.2
N6-C7-C12: 121.9
C8-C7-C12: 119.9
C7-C8-C9: 120.0
C8-C9-C10: 120.4

C[C@H](c1ncncn1)[C@H](CO)c1nnn[nH]1:

bond: length (Å)
C1-C2: 1.533
C2-C3: 1.506
C3:N4: 1.339
N4:C5: 1.326
C5:N6: 1.335
N6:C7: 1.326
C7:N8: 1.336
C2-C9: 1.537
C9-C10: 1.533
C10-O11: 1.408
C9-C12: 1.495
C12:N13: 1.318
N13:N14: 1.360
N14:N15: 1.287
N15:N16: 1.344
N8:C3: 1.337
N16:C12: 1.338
C1-H17: 1.087
C1-H18: 1.091
C1-H19: 1.088
C2-H20: 1.091
C5-H21: 1.082
C7-H22: 1.083
C9-H23: 1.092
C10-H24: 1.093
C10-H25: 1.087
O11-H26: 0.966
N16-H27: 1.006

angle: value (degrees)
C1-C2-C3: 107.8
C1-C2-C9: 112.0
C3-C2-C9: 113.5
C2-C3-N4: 115.8
C2-C3-N8: 120.2
N4-C3-N8: 123.9
C3-N4-C5: 115.3
N4-C5-N6: 126.0
C5-N6-C7: 113.6
N6-C7-N8: 126.2
C7-N8-C3: 115.0
C2-C9-C10: 111.9
C2-C9-C12: 111.2
C10-C9-C12: 108.4

C[C@H](c1ncncn1)[C@@H](CO)c1nnn[nH]1:

bond: length (Å)
C1-C2: 1.533
C2-C3: 1.504
C3:N4: 1.340
N4:C5: 1.333
C5:N6: 1.327
N6:C7: 1.333
C7:N8: 1.329
C2-C9: 1.546
C9-C10: 1.532
C10-O11: 1.408
C9-C12: 1.494
C12:N13: 1.318
N13:N14: 1.361
N14:N15: 1.288
N15:N16: 1.343
N8:C3: 1.337
N16:C12: 1.337
C1-H17: 1.089
C1-H18: 1.090
C1-H19: 1.086
C2-H20: 1.090
C5-H21: 1.082
C7-H22: 1.082
C9-H23: 1.094
C10-H24: 1.089
C10-H25: 1.093
O11-H26: 0.966
N16-H27: 1.010

angle: value (degrees)
C1-C2-C3: 108.5
C1-C2-C9: 114.3
C3-C2-C9: 113.2
C2-C3-N4: 119.6
C2-C3-N8: 116.5
N4-C3-N8: 123.8
C3-N4-C5: 115.2
N4-C5-N6: 126.0
C5-N6-C7: 113.7
N6-C7-N8: 126.1
C7-N8-C3: 115.2
C2-C9-C10: 111.7
C2-C9-C12: 113.4
C10-C9-C12: 109.4

C[C@H](c1ncncn1)[C@H]1CCCNC1:

bond: length (Å)
C1-C2: 1.530
C2-C3: 1.501
C3:N4: 1.340
N4:C5: 1.327
C5:N6: 1.333
N6:C7: 1.330
C7:N8: 1.332
C2-C9: 1.537
C9-C10: 1.529
C10-C11: 1.524
C11-C12: 1.524
C12-N13: 1.459
N13-C14: 1.458
N8:C3: 1.337
C14-C9: 1.532
C1-H15: 1.087
C1-H16: 1.090
C1-H17: 1.089
C2-H18: 1.092
C5-H19: 1.082
C7-H20: 1.082
C9-H21: 1.096
C10-H22: 1.096
C10-H23: 1.092
C11-H24: 1.094
C11-H25: 1.092
C12-H26: 1.094
C12-H27: 1.090
N13-H28: 1.013
C14-H29: 1.089
C14-H30: 1.096

angle: value (degrees)
C1-C2-C3: 109.0
C1-C2-C9: 112.9
C3-C2-C9: 109.9
C2-C3-N4: 117.2
C2-C3-N8: 118.6
N4-C3-N8: 124.2
C3-N4-C5: 115.0
N4-C5-N6: 126.1
C5-N6-C7: 113.6
N6-C7-N8: 126.2
C7-N8-C3: 114.8
C2-C9-C10: 111.3
C2-C9-C14: 111.7
C10-C9-C14: 109.2